# Conformers, computed (gas phase, atoms numbered as in the SMILES, hydrogens last, machine-learned potential, ±0.1 kcal/mol)

## C=C[C@H]1CC[C@@H](C#N)CC1

conformer: shape, relative energy (kcal/mol)
- 1: C1-C2-C3-C4 119°; C2 on C3 equatorial; C7 on C6 axial, 0.00
- 2: C1-C2-C3-C4 -4°; C2 on C3 equatorial; C7 on C6 axial, 0.50
- 3: C1-C2-C3-C4 122°, 6.29
- 4: C1-C2-C3-C4 117°, 6.50
- 5: C1-C2-C3-C4 1°, 6.80

## CO[C@@H]1CCC[C@@H]1P(=O)(O)O

- 1: C1-O2-C3-C4 -85°; C6-C7-P8-O9 176°; C7-P8-O10-H23 123°; C7-P8-O11-H24 -48°; hydrogen bond O11-H···O2 1.88 Å, 0.00
- 2: C1-O2-C3-C4 -82°; C6-C7-P8-O9 63°; C7-P8-O10-H23 -36°; C7-P8-O11-H24 -141°; hydrogen bond O10-H···O2 1.81 Å, 0.19
- 3: C1-O2-C3-C4 -65°; C6-C7-P8-O9 -48°; C7-P8-O10-H23 46°; C7-P8-O11-H24 -126°; hydrogen bond O10-H···O2 1.85 Å, 0.66
- 4: C1-O2-C3-C4 -66°; C6-C7-P8-O9 60°; C7-P8-O10-H23 39°; C7-P8-O11-H24 143°; hydrogen bond O10-H···O2 1.82 Å, 1.86

## O=C(Oc1ccccc1Nc1cncs1)c1ccccc1

- 1: O1-C2-O3-C4 2°; C2-O3-C4-C5 122°; C8-C9-N10-C11 11°; C9-N10-C11-C12 -118°; O1-C2-C16-C17 -4°; hydrogen bond N10-H···O1 2.04 Å, 0.00
- 2: O1-C2-O3-C4 6°; C2-O3-C4-C5 120°; C8-C9-N10-C11 -3°; C9-N10-C11-C12 94°; O1-C2-C16-C17 180°; hydrogen bond N10-H···O1 2.03 Å, 0.22
- 3: O1-C2-O3-C4 -5°; C2-O3-C4-C5 123°; C8-C9-N10-C11 131°; C9-N10-C11-C12 141°; O1-C2-C16-C17 166°, 0.86

## CC(=O)[C@@H]1CC[C@@H](C(=O)O)c2ncncc21

- 1: C1-C2-C4-C5 -82°; C6-C7-C8-O9 -4°; C7-C8-O10-H26 -9°; hydrogen bond O10-H···N12 1.89 Å, 0.00
- 2: C1-C2-C4-C5 -84°; C6-C7-C8-O9 -14°; C7-C8-O10-H26 -12°; hydrogen bond O10-H···N12 1.76 Å, 1.02
- 3: C1-C2-C4-C5 50°; C6-C7-C8-O9 -14°; C7-C8-O10-H26 -13°; hydrogen bond O10-H···N12 1.77 Å, 1.57
- 4: C1-C2-C4-C5 -180°; C6-C7-C8-O9 89°; C7-C8-O10-H26 177°, 2.12

## NNc1[nH]c(Br)nc1OB(O)O

- 1: H13-N1-N2-C3 83°; N1-N2-C3-N4 66°; N7-C8-O9-B10 1°; C8-O9-B10-O11 0°; O9-B10-O11-H17 -1°; hydrogen bond O11-H···N7 1.90 Å, 0.00
- 2: H13-N1-N2-C3 37°; N1-N2-C3-N4 117°; N7-C8-O9-B10 2°; C8-O9-B10-O11 0°; O9-B10-O11-H17 -1°; hydrogen bond O11-H···N7 1.90 Å, 0.25
- 3: H13-N1-N2-C3 84°; N1-N2-C3-N4 -107°; N7-C8-O9-B10 0°; C8-O9-B10-O11 0°; O9-B10-O11-H17 -1°; hydrogen bond O11-H···N7 1.92 Å, 1.50
- 4: H13-N1-N2-C3 -89°; N1-N2-C3-N4 151°; N7-C8-O9-B10 133°; C8-O9-B10-O11 -11°; O9-B10-O11-H17 7°, 10.56

## O=[N+]([O-])c1ccc([C@@H](Cl)CC[SiH3])cc1

- 1: O1-N2-C4-C5 -2°; C6-C7-C8-Cl9 122°; C7-C8-C10-C11 61°; C8-C10-C11-Si12 -180°, 0.00
- 2: O1-N2-C4-C5 179°; C6-C7-C8-Cl9 -56°; C7-C8-C10-C11 173°; C8-C10-C11-Si12 180°, 0.22
- 3: O1-N2-C4-C5 -2°; C6-C7-C8-Cl9 -31°; C7-C8-C10-C11 -60°; C8-C10-C11-Si12 -179°, 0.52
- 4: O1-N2-C4-C5 178°; C6-C7-C8-Cl9 -61°; C7-C8-C10-C11 59°; C8-C10-C11-Si12 65°, 0.53
- 5: O1-N2-C4-C5 179°; C6-C7-C8-Cl9 132°; C7-C8-C10-C11 177°; C8-C10-C11-Si12 -64°, 0.69